# Computed conformers (gas phase, atoms numbered as in the SMILES, hydrogens last, machine-learned potential, ±0.4 kJ/mol)

## COC(=O)[C@@H]1CO[C@H]2[C@@]3(OC)SNC[C@H]3[C@@]12CCc1nnsn1

conformer: shape | relative energy (kJ/mol)
1: C1-O2-C3-O4 2°; O2-C3-C5-C6 -150°; C8-C9-O10-C11 70°; C15-C16-C17-C18 56°; C16-C17-C18-C19 169° | 0.00
2: C1-O2-C3-O4 -3°; O2-C3-C5-C6 -3°; C8-C9-O10-C11 71°; C15-C16-C17-C18 -164°; C16-C17-C18-C19 -173° | 1.35
3: C1-O2-C3-O4 3°; O2-C3-C5-C6 -144°; C8-C9-O10-C11 -169°; C15-C16-C17-C18 67°; C16-C17-C18-C19 176° | 7.78
4: C1-O2-C3-O4 2°; O2-C3-C5-C6 -140°; C8-C9-O10-C11 -165°; C15-C16-C17-C18 64°; C16-C17-C18-C19 168° | 9.49
5: C1-O2-C3-O4 -2°; O2-C3-C5-C6 38°; C8-C9-O10-C11 74°; C15-C16-C17-C18 65°; C16-C17-C18-C19 176° | 24.73

## COC(=O)[C@@H]1COC[C@H]1[C@@H](O)c1cc(S)c(S(N)(=O)=O)[nH]1

1: C1-O2-C3-O4 0°; O2-C3-C5-C6 -26°; C8-C9-C10-O11 180°; C9-C10-O11-H32 -3°; C9-C10-C12-C13 75°; hydrogen bond O11-H···O4 1.87 Å | 0.00
2: C1-O2-C3-O4 1°; O2-C3-C5-C6 -25°; C8-C9-C10-O11 180°; C9-C10-O11-H32 -9°; C9-C10-C12-C13 86°; hydrogen bond O11-H···O4 1.86 Å | 1.09
3: C1-O2-C3-O4 1°; O2-C3-C5-C6 -93°; C8-C9-C10-O11 173°; C9-C10-O11-H32 -179°; C9-C10-C12-C13 111° | 5.14
4: C1-O2-C3-O4 0°; O2-C3-C5-C6 -50°; C8-C9-C10-O11 -55°; C9-C10-O11-H32 -165°; C9-C10-C12-C13 88° | 12.00